Computed reaction enthalpies from bond strengths (isolated molecules, 298.15 K, bond dissociation enthalpies in kJ/mol, from a machine-learned potential, ±2 kJ/mol)

CCOc1ccccc1C(C)C + chlorine, ClCl → chloromethane, CCl + CC(C)c1ccccc1OCCl; broken C-C in CCOc1ccccc1C(C)C 370.7, Cl-Cl in chlorine, ClCl 242.0; formed C-Cl in chloromethane, CCl 349.7, C-Cl in CC(C)c1ccccc1OCCl 344.9; ΔH 612.7 - 694.6 = -81.9 kJ/mol

CCOc1cccnc1 + hydrogen chloride, Cl → CCOc1cnccc1Cl + hydrogen, [H][H]; broken C-H in CCOc1cccnc1 468.6, Cl-H in hydrogen chloride, Cl 431.1; formed C-Cl in CCOc1cnccc1Cl 396.0, H-H in hydrogen, [H][H] 435.4; ΔH 899.7 - 831.4 = 68.3 kJ/mol